Enthalpies of isomers, computed (isolated molecules, 298.15 K, ±0.2 kcal/mol)

C7H8N2O2

{"isomer": "CC#C[C@@H]1NC(=O)[C@H]1C(N)=O", "delta_h_relative_to_the_lowest_isomer_listed_kcal_per_mol": 0.0}
{"isomer": "CC#C[C@@H]1NC(=O)[C@@H]1C(N)=O", "delta_h_relative_to_the_lowest_isomer_listed_kcal_per_mol": 1.4}

C13H22N4OS

{"isomer": "c1nnc(CNCN[C@@H]2CC[C@H]3CCCC[C@@H]3O2)s1", "delta_h_relative_to_the_lowest_isomer_listed_kcal_per_mol": 0.0}
{"isomer": "c1nnc(CNCN[C@@H]2CC[C@@H]3CCCC[C@H]3O2)s1", "delta_h_relative_to_the_lowest_isomer_listed_kcal_per_mol": 5.7}
{"isomer": "c1nnc(CNCN[C@@H]2CC[C@@H]3CCCC[C@@H]3O2)s1", "delta_h_relative_to_the_lowest_isomer_listed_kcal_per_mol": 7.7}
{"isomer": "c1nnc(CNCN[C@@H]2CC[C@H]3CCCC[C@H]3O2)s1", "delta_h_relative_to_the_lowest_isomer_listed_kcal_per_mol": 7.8}